Calculated reaction energies (gas phase, 298.15 K, ±0.03 eV)

reaction: type; ΔH (eV); Gibbs energy of reaction (eV)
- OCc1ccncc1C1CC1 + ClCl ⇌ OCc1ccncc1C1CC1Cl + Cl: chlorination of a saturated carbon; -1.219; -1.169
- OCc1ccncc1C1CC1 + ClCl ⇌ OCc1ccncc1C1(Cl)CC1 + Cl: chlorination of a saturated carbon; -1.260; -1.210
- OCc1ccncc1C1CC1 + ClCl ⇌ OCc1c(Cl)cncc1C1CC1 + Cl: chlorination of the aromatic ring; -1.247; -1.213
- OCc1ccncc1C1CC1 ⇌ O=Cc1ccncc1C1CC1 + [H][H]: loss of hydrogen from the alcohol; 0.730; 0.356
- OCc1ccncc1C1CC1 + C ⇌ CO + Cc1ccncc1C1CC1: exchange of groups with methane; 0.167; 0.074
- OCc1ccncc1C1CC1 + [H][H] ⇌ CCCc1cnccc1CO: opening of the three-membered ring with hydrogen; -1.547; -1.217
- OCc1ccncc1C1CC1 + O[N+](=O)[O-] ⇌ O=[N+]([O-])c1cc(CO)c(C2CC2)cn1 + O: nitration of the aromatic ring with nitric acid; -1.275; -1.222
- OCc1ccncc1C1CC1 + ClCl ⇌ OCc1ccnc(Cl)c1C1CC1 + Cl: chlorination of the aromatic ring; -1.281; -1.248
- OCc1ccncc1CO + C ⇌ CO + Cc1cnccc1CO: exchange of groups with methane; 0.284; 0.154
- OCc1ccncc1CO + O[N+](=O)[O-] ⇌ O=[N+]([O-])c1cc(CO)c(CO)cn1 + O: nitration of the aromatic ring with nitric acid; -1.217; -1.162
- OCc1ccncc1CO + C ⇌ CO + Cc1ccncc1CO: exchange of groups with methane; 0.251; 0.121
- OCc1ccncc1CO + O[N+](=O)[O-] ⇌ O=[N+]([O-])c1cncc(CO)c1CO + O: nitration of the aromatic ring with nitric acid; -1.145; -1.065
- OCc1ccncc1CO ⇌ O=Cc1cnccc1CO + [H][H]: loss of hydrogen from the alcohol; 0.662; 0.290
- OCc1ccncc1CO + ClCl ⇌ OCc1cncc(Cl)c1CO + Cl: chlorination of the aromatic ring; -1.169; -1.152
- OCc1ccncc1CO + ClCl ⇌ OCc1ccncc1C(O)Cl + Cl: chlorination of a saturated carbon; -1.424; -1.384
- OCc1ccncc1CO ⇌ O=Cc1ccncc1CO + [H][H]: loss of hydrogen from the alcohol; 0.733; 0.357